Computed enthalpies of homolysis (gas phase, 298.15 K, ±0.4 kcal/mol):

Nc1cocn1:

bond	radicals formed	enthalpy of homolysis (kcal/mol)
C-N	[NH2] + [c]1cocn1	110.1
N-H	[NH]c1cocn1 + [H]	87.8
C-H	Nc1[c]ocn1 + [H]	117.5
C-H	Nc1co[c]n1 + [H]	118.9

Nc1nc(Br)co1:

bond	radicals formed	enthalpy of homolysis (kcal/mol)
C-N	[NH2] + Brc1co[c]n1	116.3
C-Br	Nc1n[c]co1 + [Br]	85.5
N-H	[NH]c1nc(Br)co1 + [H]	88.5
C-H	Nc1nc(Br)[c]o1 + [H]	123.6